## Acidities, calculated (gas phase, 298.15 K, ±0.5 kcal/mol)

### CC(=O)NC(C)(C)CBr

ion formed: atom; deprotonation enthalpy (kcal/mol)
CC(=O)[N-]C(C)(C)CBr: N; 351.5
[CH2-]C(=O)NC(C)(C)CBr: C; 370.1

### CC(=O)NC(C)(C)CC(=O)O

CC(=O)NC(C)(C)CC(=O)[O-]: O; 331.2
CC(=O)[N-]C(C)(C)CC(=O)O: N; 340.2
CC(=O)NC(C)(C)[CH-]C(=O)O: C; 354.5
[CH2-]C(=O)NC(C)(C)CC(=O)O: C; 363.5

### CC(=O)NC(C)(C)CC(F)(F)F

CC(=O)[N-]C(C)(C)CC(F)(F)F: N; 351.6
[CH2-]C(=O)NC(C)(C)CC(F)(F)F: C; 369.8